Computed forces (±0.009 eV/Å), one bond to hydrogen stretched or pressed. Atoms in the order of the SMILES, hydrogens last

molecule                       bond     relaxed length (Å)  length (Å)  force on H, away from its neighbour (eV/Å)  energy above the relaxed shape (eV)
C#C/C=C/[C@@H](Cc1ccccc1)OC=C  C11–H25  1.081               1.189       -2.795                                      0.168
C=CC[C@@H]1C[C@@H]1[S@](C)=O   C8–H19   1.087               1.196       -2.704                                      0.163
OCCCOCOC[SiH3]                 Si9–H23  1.474               1.298       4.876                                       0.376
CC(=O)O[C@@H](CC(C)C)P(C)C     C11–H26  1.089               1.416       -4.506                                      0.998
CN(C)/C=N/C(=O)Cc1ccc(Cl)cc1   C3–H20   1.085               0.998       3.813                                       0.151
CSCNC(=O)[C@@H](N)C#N          C7–H17   1.091               1.003       3.681                                       0.147